**Proton affinities of NC(C(=O)NCCl)c1ccccc1 (calculated, gas phase, 298.15 K, ±2 kJ/mol)**

| ion formed | atom | proton affinity (kJ/mol) |
| --- | --- | --- |
| [NH3+]C(C(=O)NCCl)c1ccccc1 | N | 931 |
| NC(C(=[OH+])NCCl)c1ccccc1 | O | 912 |